Calculated enthalpies of isomers of C9H15F3O2 (isolated molecules, 298.15 K, ±3 kJ/mol):

isomer: relative enthalpy (kJ/mol)
- OCC[C@@H]1CCCC[C@H]1OC(F)(F)F: 0.0
- CCO[C@@H]1CCC[C@@H](OC(F)(F)F)C1: 16.1